## Calculated acidities of CN(C)c1c[nH]c2cc(Br)ccc12 (gas phase, 298.15 K, ±2 kJ/mol)

ion formed: atom | deprotonation enthalpy (kJ/mol)
CN(C)c1c[n-]c2cc(Br)ccc12: N | 1438